# Calculated conformers (isolated molecules, atoms numbered as in the SMILES, hydrogens last, ±0.4 kJ/mol)

## C=C[C@@H](S)S/C=C/c1ccc(C)cc1

{"conformer": "1", "shape": "C1-C2-C3-S4 125°; C2-C3-S4-H19 174°; C2-C3-S5-C6 68°; C3-S5-C6-C7 140°; C6-C7-C8-C9 -13°", "energy_above_the_lowest_kj_per_mol": 0.0}
{"conformer": "2", "shape": "C1-C2-C3-S4 124°; C2-C3-S4-H19 174°; C2-C3-S5-C6 68°; C3-S5-C6-C7 143°; C6-C7-C8-C9 -4°", "energy_above_the_lowest_kj_per_mol": 0.2}
{"conformer": "3", "shape": "C1-C2-C3-S4 124°; C2-C3-S4-H19 62°; C2-C3-S5-C6 61°; C3-S5-C6-C7 142°; C6-C7-C8-C9 168°", "energy_above_the_lowest_kj_per_mol": 0.4}
{"conformer": "4", "shape": "C1-C2-C3-S4 125°; C2-C3-S4-H19 63°; C2-C3-S5-C6 58°; C3-S5-C6-C7 139°; C6-C7-C8-C9 -16°", "energy_above_the_lowest_kj_per_mol": 0.5}
{"conformer": "5", "shape": "C1-C2-C3-S4 -13°; C2-C3-S4-H19 168°; C2-C3-S5-C6 -65°; C3-S5-C6-C7 -150°; C6-C7-C8-C9 1°", "energy_above_the_lowest_kj_per_mol": 2.6}

## C=C[C@@H](S)S/C=C/c1ccc(F)cc1

{"conformer": "1", "shape": "C1-C2-C3-S4 123°; C2-C3-S4-H19 61°; C2-C3-S5-C6 61°; C3-S5-C6-C7 143°; C6-C7-C8-C9 -14°", "energy_above_the_lowest_kj_per_mol": 0.0}
{"conformer": "2", "shape": "C1-C2-C3-S4 -10°; C2-C3-S4-H19 173°; C2-C3-S5-C6 -60°; C3-S5-C6-C7 152°; C6-C7-C8-C9 174°", "energy_above_the_lowest_kj_per_mol": 1.4}
{"conformer": "3", "shape": "C1-C2-C3-S4 114°; C2-C3-S4-H19 171°; C2-C3-S5-C6 -61°; C3-S5-C6-C7 141°; C6-C7-C8-C9 168°", "energy_above_the_lowest_kj_per_mol": 2.0}
{"conformer": "4", "shape": "C1-C2-C3-S4 -9°; C2-C3-S4-H19 -56°; C2-C3-S5-C6 -62°; C3-S5-C6-C7 -149°; C6-C7-C8-C9 179°", "energy_above_the_lowest_kj_per_mol": 2.3}
{"conformer": "5", "shape": "C1-C2-C3-S4 118°; C2-C3-S4-H19 -68°; C2-C3-S5-C6 172°; C3-S5-C6-C7 -144°; C6-C7-C8-C9 -166°", "energy_above_the_lowest_kj_per_mol": 3.0}

## C=C[C@@H](S)S/C=C/c1ccc(OC)cc1

{"conformer": "1", "shape": "C1-C2-C3-S4 121°; C2-C3-S4-H20 62°; C2-C3-S5-C6 57°; C3-S5-C6-C7 -143°; C6-C7-C8-C9 13°", "energy_above_the_lowest_kj_per_mol": 0.0}
{"conformer": "2", "shape": "C1-C2-C3-S4 118°; C2-C3-S4-H20 65°; C2-C3-S5-C6 179°; C3-S5-C6-C7 -140°; C6-C7-C8-C9 -167°", "energy_above_the_lowest_kj_per_mol": 0.1}
{"conformer": "3", "shape": "C1-C2-C3-S4 119°; C2-C3-S4-H20 -67°; C2-C3-S5-C6 171°; C3-S5-C6-C7 -147°; C6-C7-C8-C9 -176°", "energy_above_the_lowest_kj_per_mol": 0.3}
{"conformer": "4", "shape": "C1-C2-C3-S4 120°; C2-C3-S4-H20 -69°; C2-C3-S5-C6 171°; C3-S5-C6-C7 -143°; C6-C7-C8-C9 12°", "energy_above_the_lowest_kj_per_mol": 0.7}
{"conformer": "5", "shape": "C1-C2-C3-S4 125°; C2-C3-S4-H20 -40°; C2-C3-S5-C6 72°; C3-S5-C6-C7 139°; C6-C7-C8-C9 -15°", "energy_above_the_lowest_kj_per_mol": 0.8}

## C=C[C@@H](S)S/C=C/c1ccncc1

{"conformer": "1", "shape": "C1-C2-C3-S4 126°; C2-C3-S4-H18 174°; C2-C3-S5-C6 66°; C3-S5-C6-C7 148°; C6-C7-C8-C9 -11°", "energy_above_the_lowest_kj_per_mol": 0.0}
{"conformer": "2", "shape": "C1-C2-C3-S4 -10°; C2-C3-S4-H18 175°; C2-C3-S5-C6 -61°; C3-S5-C6-C7 158°; C6-C7-C8-C9 172°", "energy_above_the_lowest_kj_per_mol": 1.1}
{"conformer": "3", "shape": "C1-C2-C3-S4 124°; C2-C3-S4-H18 173°; C2-C3-S5-C6 67°; C3-S5-C6-C7 -156°; C6-C7-C8-C9 11°", "energy_above_the_lowest_kj_per_mol": 2.1}
{"conformer": "4", "shape": "C1-C2-C3-S4 -10°; C2-C3-S4-H18 -50°; C2-C3-S5-C6 -58°; C3-S5-C6-C7 157°; C6-C7-C8-C9 166°", "energy_above_the_lowest_kj_per_mol": 2.7}
{"conformer": "5", "shape": "C1-C2-C3-S4 120°; C2-C3-S4-H18 -67°; C2-C3-S5-C6 173°; C3-S5-C6-C7 -161°; C6-C7-C8-C9 -175°", "energy_above_the_lowest_kj_per_mol": 3.5}

## C=C[C@@H](S)S/C=C\c1ccncc1

{"conformer": "1", "shape": "C1-C2-C3-S4 122°; C2-C3-S4-H18 175°; C2-C3-S5-C6 67°; C3-S5-C6-C7 -172°; C6-C7-C8-C9 -16°", "energy_above_the_lowest_kj_per_mol": 0.0}
{"conformer": "2", "shape": "C1-C2-C3-S4 -10°; C2-C3-S4-H18 171°; C2-C3-S5-C6 -64°; C3-S5-C6-C7 -166°; C6-C7-C8-C9 156°", "energy_above_the_lowest_kj_per_mol": 0.5}
{"conformer": "3", "shape": "C1-C2-C3-S4 121°; C2-C3-S4-H18 -66°; C2-C3-S5-C6 171°; C3-S5-C6-C7 -166°; C6-C7-C8-C9 158°", "energy_above_the_lowest_kj_per_mol": 2.6}
{"conformer": "4", "shape": "C1-C2-C3-S4 119°; C2-C3-S4-H18 69°; C2-C3-S5-C6 179°; C3-S5-C6-C7 171°; C6-C7-C8-C9 20°", "energy_above_the_lowest_kj_per_mol": 3.2}
{"conformer": "5", "shape": "C1-C2-C3-S4 -4°; C2-C3-S4-H18 71°; C2-C3-S5-C6 168°; C3-S5-C6-C7 167°; C6-C7-C8-C9 21°", "energy_above_the_lowest_kj_per_mol": 3.3}

## C=C[C@@H](SC)S/C=C/B(O)O

{"conformer": "1", "shape": "C1-C2-C3-S4 114°; C2-C3-S4-C5 -70°; C2-C3-S6-C7 172°; C3-S6-C7-C8 -177°; C7-C8-B9-O10 -1°", "energy_above_the_lowest_kj_per_mol": 0.0}
{"conformer": "2", "shape": "C1-C2-C3-S4 114°; C2-C3-S4-C5 -180°; C2-C3-S6-C7 -66°; C3-S6-C7-C8 162°; C7-C8-B9-O10 -1°", "energy_above_the_lowest_kj_per_mol": 0.8}
{"conformer": "3", "shape": "C1-C2-C3-S4 113°; C2-C3-S4-C5 -179°; C2-C3-S6-C7 -67°; C3-S6-C7-C8 163°; C7-C8-B9-O10 -7°", "energy_above_the_lowest_kj_per_mol": 2.7}